**Calculated geometry and vibrations (gas phase, Å, at the energy minimum)**

C[C@H]1CCC[C@@H]1NC(=O)O/N=C/c1cc(/C=N/O)sn1, C12H16N4O3S:

36
C[C@H]1CCC[C@@H]1NC(=O)O/N=C/c1cc(/C=N/O)sn1 C12H16N4O3S
C 2.363 2.533 1.197
C 1.409 3.533 0.577
C 2.076 4.732 -0.094
C 1.004 5.320 -1.038
C -0.061 4.214 -1.198
C 0.571 2.971 -0.574
N -0.406 1.977 -0.193
C -0.175 0.654 -0.330
O 0.799 0.129 -0.789
O -1.294 -0.013 0.150
N -1.132 -1.398 0.087
C -2.198 -1.971 0.496
C -2.231 -3.429 0.517
C -1.171 -4.283 0.113
C -1.538 -5.594 0.266
C -0.737 -6.766 -0.032
N -1.234 -7.926 0.171
O -0.322 -8.918 -0.170
S -3.136 -5.654 0.887
N -3.330 -4.024 0.949
H 2.948 2.991 1.994
H 1.826 1.683 1.617
H 3.052 2.148 0.444
H 0.709 3.897 1.340
H 2.452 5.459 0.624
H 2.932 4.375 -0.671
H 0.561 6.220 -0.616
H 1.436 5.598 -1.997
H -0.362 4.049 -2.231
H -0.961 4.470 -0.634
H 1.243 2.484 -1.283
H -1.260 2.262 0.252
H -3.075 -1.423 0.826
H -0.220 -3.936 -0.259
H 0.269 -6.640 -0.421
H -0.804 -9.726 0.022

Frequencies (harmonic, cm-1): 12, 19, 30, 49, 51, 61, 75, 86, 118, 127, 149, 151, 194, 199, 230, 246, 265, 332, 339, 356, 381, 391, 399, 423, 425, 443, 490, 516, 569, 592, 647, 683, 693, 734, 741, 768, 772, 793, 829, 847, 865, 892, 918, 945, 948, 966, 974, 986, 992, 1012, 1029, 1032, 1051, 1099, 1150, 1157, 1172, 1180, 1213, 1220, 1244, 1256, 1277, 1279, 1286, 1309, 1324, 1329, 1336, 1345, 1382, 1410, 1411, 1421, 1437, 1477, 1493, 1499, 1499, 1507, 1522, 1551, 1573, 1662, 1672, 1841, 2994, 3033, 3033, 3039, 3069, 3070, 3096, 3106, 3110, 3112, 3121, 3140, 3156, 3236, 3641, 3837
Zero-point energy: 177.5 kcal/mol
Entropy at 298.15 K (vibrations below 60 cm^-1 counted as 60): 627.6 J/(mol K)
Rotational constants (GHz): 0.957, 0.081, 0.077

C[C@H]1CCC[C@@H]1NC(=O)O/N=C\c1cc(/C=N/O)sn1, C12H16N4O3S:

36
C[C@H]1CCC[C@@H]1NC(=O)O/N=C\c1cc(/C=N/O)sn1 C12H16N4O3S
C -1.798 1.814 3.175
C -1.345 0.388 2.927
C -1.574 -0.581 4.081
C -1.375 -1.947 3.425
C -2.073 -1.809 2.065
C -2.090 -0.289 1.764
N -1.578 0.078 0.451
C -0.344 -0.260 0.054
O 0.480 -0.883 0.673
O 0.021 0.163 -1.220
N -0.983 0.859 -1.899
C -0.601 1.238 -3.060
C 0.680 1.063 -3.747
C 1.872 0.441 -3.300
C 2.837 0.513 -4.278
C 4.204 0.019 -4.265
N 4.649 -0.554 -3.212
O 5.966 -0.957 -3.397
S 2.184 1.326 -5.630
N 0.714 1.578 -4.978
H -1.655 2.433 2.288
H -1.238 2.270 3.991
H -2.857 1.841 3.440
H -0.281 0.374 2.683
H -2.600 -0.480 4.448
H -0.903 -0.401 4.921
H -1.767 -2.771 4.018
H -0.310 -2.118 3.269
H -1.556 -2.358 1.283
H -3.096 -2.181 2.113
H -3.121 0.068 1.768
H -2.140 0.595 -0.200
H -1.357 1.775 -3.617
H 2.013 -0.023 -2.340
H 4.835 0.138 -5.142
H 6.184 -1.361 -2.553

Frequencies (harmonic, cm-1): 19, 20, 28, 46, 47, 80, 97, 114, 124, 155, 155, 183, 214, 216, 238, 264, 267, 347, 357, 362, 406, 416, 437, 448, 503, 525, 535, 549, 576, 579, 606, 660, 695, 698, 772, 788, 826, 851, 853, 873, 888, 890, 920, 934, 934, 944, 946, 984, 991, 995, 1005, 1032, 1044, 1089, 1133, 1143, 1149, 1180, 1213, 1214, 1228, 1241, 1262, 1294, 1296, 1320, 1323, 1338, 1348, 1351, 1380, 1390, 1414, 1418, 1444, 1456, 1489, 1495, 1502, 1508, 1513, 1550, 1552, 1663, 1683, 1820, 3014, 3023, 3045, 3058, 3059, 3067, 3093, 3098, 3108, 3111, 3129, 3134, 3196, 3277, 3646, 3836
Zero-point energy: 178.3 kcal/mol
Entropy at 298.15 K (vibrations below 60 cm^-1 counted as 60): 609.2 J/(mol K)
Rotational constants (GHz): 0.574, 0.119, 0.104

C[C@H]1CCC[C@H]1[P@](C)CNC(=O)[C@H]1NCC[C@H]2NCCCC[C@@H]21, C18H34N3OP:

57
C[C@H]1CCC[C@H]1[P@](C)CNC(=O)[C@H]1NCC[C@H]2NCCCC[C@@H]21 C18H34N3OP
C 1.621 -2.896 3.411
C 0.999 -1.781 2.577
C 1.225 -0.412 3.225
C 2.667 -0.029 2.847
C 2.983 -0.820 1.553
C 1.681 -1.571 1.213
P 1.967 -3.090 0.216
C 2.745 -2.342 -1.275
C 0.250 -3.368 -0.448
N -0.345 -2.287 -1.211
C -1.243 -1.425 -0.684
O -1.599 -1.467 0.486
C -1.807 -0.369 -1.624
N -3.251 -0.557 -1.599
C -3.979 0.506 -2.279
C -3.585 1.910 -1.832
C -2.082 2.098 -1.987
N -1.686 3.480 -1.711
C -1.206 3.806 -0.373
C 0.286 3.547 -0.154
C 0.701 2.081 -0.086
C 0.174 1.210 -1.226
C -1.345 1.030 -1.170
H 1.479 -3.874 2.952
H 2.696 -2.751 3.538
H 1.168 -2.917 4.402
H -0.065 -1.976 2.436
H 1.063 -0.428 4.303
H 0.522 0.305 2.796
H 2.772 1.045 2.700
H 3.359 -0.310 3.640
H 3.801 -1.523 1.723
H 3.288 -0.168 0.735
H 1.039 -0.898 0.637
H 2.788 -3.084 -2.073
H 2.210 -1.459 -1.629
H 3.767 -2.055 -1.035
H -0.404 -3.568 0.401
H 0.275 -4.264 -1.068
H -0.130 -2.205 -2.187
H -1.455 -0.545 -2.649
H -3.530 -0.611 -0.625
H -5.044 0.331 -2.132
H -3.786 0.408 -3.352
H -4.104 2.663 -2.425
H -3.864 2.064 -0.785
H -1.841 1.920 -3.043
H -1.000 3.782 -2.388
H -1.399 4.866 -0.199
H -1.807 3.263 0.359
H 0.825 4.038 -0.972
H 0.604 4.047 0.764
H 1.793 2.026 -0.061
H 0.350 1.649 0.855
H 0.462 1.636 -2.193
H 0.665 0.236 -1.163
H -1.667 1.107 -0.126

Frequencies (harmonic, cm-1): 20, 32, 43, 53, 71, 80, 95, 98, 124, 134, 148, 152, 184, 198, 218, 224, 230, 239, 246, 269, 290, 304, 305, 323, 335, 351, 357, 381, 398, 401, 449, 474, 483, 505, 536, 540, 591, 617, 650, 671, 704, 715, 721, 760, 767, 788, 794, 820, 822, 840, 851, 858, 868, 887, 892, 909, 912, 926, 932, 942, 962, 978, 989, 1004, 1015, 1017, 1034, 1040, 1049, 1062, 1064, 1096, 1101, 1105, 1122, 1130, 1133, 1143, 1177, 1185, 1191, 1197, 1219, 1220, 1235, 1250, 1253, 1263, 1265, 1274, 1276, 1292, 1302, 1310, 1312, 1316, 1319, 1321, 1323, 1334, 1347, 1357, 1358, 1373, 1378, 1385, 1386, 1388, 1393, 1394, 1406, 1417, 1419, 1444, 1472, 1480, 1480, 1484, 1489, 1492, 1493, 1497, 1499, 1503, 1504, 1507, 1508, 1514, 1520, 1559, 1728, 2986, 2993, 3004, 3008, 3014, 3017, 3023, 3024, 3027, 3030, 3034, 3036, 3041, 3044, 3054, 3055, 3061, 3063, 3067, 3078, 3081, 3082, 3086, 3090, 3092, 3104, 3108, 3109, 3112, 3117, 3124, 3501, 3549, 3655
Zero-point energy: 323.2 kcal/mol
Entropy at 298.15 K (vibrations below 60 cm^-1 counted as 60): 677.1 J/(mol K)
Rotational constants (GHz): 0.358, 0.165, 0.137

C[C@H]1CCC[C@H]1[P@@](C)CNC(=O)[C@H]1NCC[C@@H]2NCCCC[C@@H]21, C18H34N3OP:

57
C[C@H]1CCC[C@H]1[P@@](C)CNC(=O)[C@H]1NCC[C@@H]2NCCCC[C@@H]21 C18H34N3OP
C -1.442 -0.556 -4.460
C -0.680 -0.035 -3.247
C -0.450 1.478 -3.338
C -1.786 2.103 -2.902
C -2.462 1.044 -1.998
C -1.471 -0.133 -1.929
P -2.281 -1.756 -1.586
C -0.792 -2.754 -1.195
C -2.890 -1.420 0.140
N -1.984 -0.711 1.018
C -1.264 -1.309 2.002
O -1.379 -2.492 2.278
C -0.345 -0.350 2.785
N 0.328 -0.977 3.906
C 1.354 -1.949 3.520
C 2.413 -1.262 2.679
C 1.776 -0.620 1.458
N 2.816 -0.068 0.599
C 2.390 0.923 -0.374
C 1.938 2.309 0.177
C 2.162 2.464 1.679
C 1.175 1.654 2.534
C 0.674 0.367 1.878
H -1.635 -1.626 -4.388
H -0.869 -0.374 -5.369
H -2.408 -0.060 -4.568
H 0.268 -0.570 -3.165
H -0.142 1.795 -4.334
H 0.341 1.765 -2.642
H -2.411 2.316 -3.768
H -1.635 3.047 -2.380
H -2.691 1.438 -1.007
H -3.410 0.717 -2.429
H -0.752 0.056 -1.123
H -0.140 -2.252 -0.480
H -1.096 -3.713 -0.779
H -0.233 -2.938 -2.112
H -3.107 -2.382 0.604
H -3.827 -0.868 0.064
H -1.830 0.266 0.847
H -1.011 0.417 3.196
H -0.363 -1.443 4.478
H 0.933 -2.790 2.960
H 1.795 -2.341 4.436
H 2.917 -0.496 3.274
H 3.163 -1.984 2.354
H 1.279 -1.418 0.891
H 3.568 0.298 1.167
H 1.589 0.475 -0.966
H 3.225 1.073 -1.059
H 2.487 3.091 -0.348
H 0.881 2.480 -0.047
H 3.190 2.186 1.921
H 2.074 3.518 1.946
H 1.604 1.433 3.511
H 0.294 2.274 2.724
H 0.150 0.661 0.964

Frequencies (harmonic, cm-1): 18, 30, 36, 51, 58, 75, 82, 84, 114, 131, 151, 173, 176, 189, 205, 212, 217, 228, 234, 263, 294, 306, 323, 328, 338, 351, 360, 363, 395, 402, 449, 468, 507, 513, 587, 594, 597, 620, 648, 680, 685, 707, 724, 753, 771, 773, 792, 807, 810, 837, 850, 855, 871, 876, 902, 907, 910, 923, 941, 946, 963, 976, 986, 991, 1008, 1011, 1018, 1045, 1046, 1050, 1069, 1092, 1095, 1103, 1118, 1132, 1133, 1156, 1183, 1186, 1204, 1208, 1221, 1228, 1232, 1248, 1252, 1257, 1262, 1272, 1281, 1293, 1293, 1307, 1311, 1313, 1321, 1326, 1331, 1338, 1350, 1355, 1356, 1358, 1366, 1374, 1379, 1386, 1392, 1409, 1416, 1419, 1422, 1449, 1463, 1470, 1484, 1490, 1490, 1492, 1500, 1503, 1504, 1507, 1508, 1514, 1518, 1520, 1525, 1550, 1733, 2983, 2997, 3010, 3017, 3018, 3020, 3028, 3033, 3033, 3034, 3036, 3037, 3038, 3039, 3051, 3053, 3064, 3064, 3072, 3075, 3086, 3088, 3090, 3090, 3096, 3106, 3111, 3114, 3118, 3120, 3131, 3537, 3544, 3646
Zero-point energy: 323.3 kcal/mol
Entropy at 298.15 K (vibrations below 60 cm^-1 counted as 60): 682.3 J/(mol K)
Rotational constants (GHz): 0.331, 0.190, 0.148

C[C@H]1CCC[C@@H]1[P@@](C)CNC(=O)[C@H]1NCC[C@@H]2NCCCC[C@H]21, C18H34N3OP:

57
C[C@H]1CCC[C@@H]1[P@@](C)CNC(=O)[C@H]1NCC[C@@H]2NCCCC[C@H]21 C18H34N3OP
C 3.775 1.477 3.000
C 2.724 0.665 3.748
C 1.994 1.509 4.797
C 0.910 2.275 4.010
C 0.756 1.526 2.666
C 1.569 0.228 2.826
P 0.707 -1.256 3.560
C -0.871 -0.601 4.247
C 0.065 -2.076 2.039
N -0.679 -1.233 1.129
C -0.832 -1.553 -0.174
O -0.383 -2.574 -0.671
C -1.670 -0.536 -0.961
N -1.458 0.805 -0.408
C -0.157 1.360 -0.798
C 0.146 1.286 -2.291
C -0.023 -0.141 -2.805
N 0.382 -0.245 -4.204
C -0.637 -0.017 -5.223
C -1.468 -1.248 -5.584
C -2.454 -1.720 -4.520
C -1.857 -1.924 -3.128
C -1.451 -0.600 -2.480
H 3.348 2.380 2.561
H 4.573 1.785 3.676
H 4.221 0.892 2.195
H 3.203 -0.203 4.204
H 1.530 0.848 5.532
H 2.669 2.171 5.339
H -0.029 2.303 4.560
H 1.205 3.309 3.838
H 1.190 2.116 1.858
H -0.286 1.368 2.396
H 1.952 -0.127 1.863
H -0.664 -0.029 5.150
H -1.481 -1.458 4.532
H -1.448 0.024 3.566
H 0.914 -2.501 1.501
H -0.543 -2.925 2.367
H -1.031 -0.330 1.402
H -2.711 -0.806 -0.757
H -2.194 1.413 -0.745
H 0.610 0.800 -0.254
H -0.112 2.388 -0.438
H 1.166 1.621 -2.482
H -0.525 1.951 -2.845
H 0.662 -0.786 -2.246
H 0.808 -1.147 -4.364
H -1.281 0.803 -4.896
H -0.135 0.335 -6.127
H -2.016 -1.044 -6.508
H -0.770 -2.059 -5.815
H -3.270 -0.994 -4.443
H -2.906 -2.655 -4.858
H -1.005 -2.604 -3.162
H -2.601 -2.416 -2.498
H -2.131 0.167 -2.875

Frequencies (harmonic, cm-1): 13, 23, 44, 49, 65, 90, 96, 103, 123, 136, 145, 170, 187, 201, 209, 219, 225, 237, 250, 269, 279, 308, 314, 327, 338, 362, 378, 384, 405, 428, 458, 497, 506, 532, 542, 593, 601, 634, 651, 673, 696, 715, 728, 731, 777, 778, 807, 811, 821, 841, 855, 858, 870, 884, 894, 900, 905, 917, 931, 938, 950, 972, 974, 986, 1020, 1020, 1023, 1028, 1067, 1077, 1080, 1101, 1105, 1112, 1118, 1124, 1142, 1146, 1158, 1166, 1185, 1192, 1212, 1223, 1234, 1243, 1251, 1252, 1256, 1265, 1275, 1277, 1291, 1301, 1310, 1318, 1318, 1321, 1330, 1334, 1341, 1352, 1356, 1372, 1379, 1380, 1387, 1388, 1390, 1400, 1407, 1412, 1432, 1466, 1472, 1479, 1481, 1489, 1490, 1493, 1494, 1496, 1497, 1500, 1505, 1506, 1514, 1515, 1522, 1539, 1733, 2971, 3006, 3009, 3013, 3021, 3024, 3027, 3029, 3029, 3030, 3034, 3035, 3038, 3040, 3055, 3057, 3058, 3063, 3066, 3071, 3077, 3084, 3087, 3090, 3091, 3099, 3105, 3107, 3113, 3116, 3128, 3517, 3543, 3604
Zero-point energy: 323.2 kcal/mol
Entropy at 298.15 K (vibrations below 60 cm^-1 counted as 60): 674.4 J/(mol K)
Rotational constants (GHz): 0.512, 0.116, 0.106

C[C@H]1CCC[C@H]1S(=O)(=O)[C@]1(OC(F)(F)F)CCCN1/C=N/O, C12H19F3N2O4S:

41
C[C@H]1CCC[C@H]1S(=O)(=O)[C@]1(OC(F)(F)F)CCCN1/C=N/O C12H19F3N2O4S
C 2.586 -2.589 -0.181
C 2.811 -1.139 0.236
C 3.968 -0.505 -0.542
C 3.374 -0.176 -1.919
C 1.871 0.092 -1.670
C 1.671 -0.180 -0.170
S 0.066 -0.809 0.286
O -0.415 -1.705 -0.726
O 0.118 -1.241 1.655
C -1.051 0.672 0.317
O -0.933 1.131 -1.046
C -1.792 2.046 -1.536
F -2.989 1.541 -1.811
F -1.980 3.080 -0.711
F -1.274 2.507 -2.663
C -0.581 1.674 1.383
C -1.845 2.039 2.165
C -2.707 0.792 2.037
N -2.358 0.306 0.705
C -3.074 -0.719 0.116
N -4.087 -1.194 0.730
O -4.712 -2.158 -0.089
H 2.359 -2.672 -1.244
H 1.766 -3.044 0.369
H 3.490 -3.163 0.019
H 2.970 -1.096 1.313
H 4.285 0.413 -0.042
H 4.832 -1.167 -0.598
H 3.497 -1.018 -2.597
H 3.867 0.679 -2.378
H 1.243 -0.577 -2.254
H 1.580 1.108 -1.922
H 1.778 0.738 0.412
H -0.087 2.522 0.917
H 0.124 1.169 2.040
H -1.625 2.282 3.201
H -2.348 2.887 1.708
H -2.466 0.038 2.789
H -3.775 0.987 2.075
H -2.756 -1.058 -0.861
H -5.402 -2.493 0.486

Frequencies (harmonic, cm-1): 30, 32, 43, 49, 60, 79, 95, 107, 122, 155, 173, 175, 183, 208, 216, 225, 247, 262, 278, 299, 302, 313, 319, 327, 381, 403, 407, 431, 453, 518, 532, 542, 609, 616, 629, 636, 637, 673, 710, 768, 796, 810, 815, 851, 888, 893, 908, 913, 944, 946, 951, 979, 988, 998, 1018, 1023, 1042, 1045, 1050, 1097, 1113, 1140, 1146, 1177, 1199, 1208, 1214, 1224, 1226, 1247, 1251, 1267, 1279, 1281, 1293, 1296, 1307, 1312, 1327, 1337, 1339, 1357, 1360, 1369, 1379, 1385, 1399, 1427, 1470, 1486, 1493, 1496, 1506, 1510, 1517, 1524, 1532, 1701, 3041, 3045, 3046, 3057, 3070, 3083, 3086, 3089, 3092, 3099, 3115, 3120, 3122, 3136, 3139, 3141, 3151, 3198, 3854
Zero-point energy: 204.4 kcal/mol
Entropy at 298.15 K (vibrations below 60 cm^-1 counted as 60): 644.5 J/(mol K)
Rotational constants (GHz): 0.376, 0.211, 0.177